Distorted molecules: calculated positions (Å), displacements from the relaxed shape (Å), forces (eV/Å, ±0.009) and work on the way back, half of force times distance (eV); atoms in the order of the SMILES, hydrogens last

CCC[C@@](O)(C#N)Cc1ccccc1

atom x y z dx dy dz Fx Fy Fz work
C1 1.475 4.318 0.067 -0.035 0.003 0.015 2.149 -0.632 -0.941 0.046
C2 1.322 2.915 -0.532 0.007 0.000 -0.021 -0.326 -0.029 1.530 0.017
C3 0.528 2.059 0.489 -0.022 0.031 0.029 2.580 -1.653 -1.071 0.070
C4 0.297 0.627 -0.048 -0.014 0.018 -0.005 0.439 -0.187 0.083 0.005
O5 -0.414 0.724 -1.270 0.001 0.013 -0.019 0.161 0.666 0.435 0.000
C6 1.617 -0.053 -0.312 -0.002 -0.004 -0.016 -0.379 0.437 0.178 0.002
N7 2.638 -0.568 -0.482 0.001 0.003 -0.016 -0.016 -0.028 -0.012 0.000
C8 -0.459 -0.207 1.003 0.007 0.009 0.000 -0.986 -0.041 -0.849 0.004
C9 -0.830 -1.583 0.480 0.014 -0.001 -0.024 -0.443 0.476 0.522 0.010
C10 0.042 -2.655 0.633 0.015 0.009 -0.018 0.979 0.349 0.906 -0.001
C11 -0.299 -3.894 0.158 0.007 0.019 0.019 -1.650 -0.403 -1.233 0.021
C12 -1.532 -4.079 -0.554 -0.021 0.018 -0.024 1.952 -1.763 0.443 0.042
C13 -2.366 -3.010 -0.707 0.020 0.017 -0.026 -1.343 -0.820 -0.264 0.017
C14 -2.072 -1.805 -0.130 -0.018 -0.026 0.034 0.465 2.114 -0.297 0.037
H15 2.033 4.943 -0.648 -0.019 -0.005 0.000 -0.164 -0.031 0.309 -0.002
H16 0.552 4.788 0.251 0.002 -0.002 -0.008 -1.191 0.446 0.350 0.003
H17 2.080 4.259 0.980 0.005 -0.027 -0.004 -0.281 0.156 -0.078 0.003
H18 0.756 2.967 -1.443 -0.017 0.007 0.012 -0.112 -0.080 -0.512 0.002
H19 2.302 2.431 -0.722 0.016 -0.033 0.003 -0.558 0.398 0.048 0.011
H20 -0.422 2.420 0.691 0.013 -0.037 0.032 -1.779 1.047 0.333 0.026
H21 1.096 1.968 1.437 0.015 0.000 0.024 -0.295 0.123 -0.448 0.008
H22 -0.687 -0.150 -1.532 -0.022 0.027 -0.005 -0.130 -0.526 -0.101 0.005
H23 0.148 -0.258 1.883 0.005 0.032 -0.022 0.360 -0.173 0.535 0.008
H24 -1.380 0.348 1.253 -0.019 -0.011 0.010 0.365 -0.163 -0.110 0.003
H25 0.991 -2.509 1.196 0.021 0.015 0.034 -0.786 -0.133 -0.637 0.020
H26 0.356 -4.722 0.270 -0.021 0.018 0.009 0.439 -0.523 0.155 0.009
H27 -1.763 -5.107 -0.963 0.005 -0.039 -0.034 0.176 1.466 0.495 0.037
H28 -3.316 -3.167 -1.200 0.011 -0.003 -0.004 0.011 0.186 -0.089 0.000
H29 -2.743 -0.937 -0.293 -0.001 0.013 -0.022 0.360 -0.678 0.321 0.008

Sum of the work: 0.408 eV. Energy above the relaxed shape: 0.406 eV

C=C/C=C\C(=O)CC(F)F

atom x y z dx dy dz Fx Fy Fz work
C1 0.745 -1.569 -3.313 0.079 0.045 0.058 -5.507 -0.397 -2.105 0.288
C2 0.276 -1.018 -2.193 -0.008 0.059 0.010 -4.742 -0.790 -1.971 0.014
C3 1.202 -0.540 -1.327 -0.069 0.086 -0.086 5.734 -0.438 4.719 0.420
C4 1.062 -0.025 -0.032 0.008 0.050 -0.002 2.318 -2.206 -3.813 0.042
C5 -0.271 0.136 0.486 -0.009 -0.051 -0.099 10.005 4.818 6.788 0.504
O6 -1.282 -0.108 0.111 0.047 -0.030 0.047 -9.717 -3.010 -4.483 0.289
C7 -0.133 0.874 1.891 0.077 0.078 -0.083 -9.649 -23.749 -2.751 1.184
C8 -1.390 0.953 2.525 0.156 -0.366 0.103 -1.772 9.198 -0.431 1.844
F9 -1.735 2.454 1.814 0.102 -0.008 0.065 -0.362 -1.140 -0.774 0.039
F10 -1.412 1.610 3.703 0.074 -0.030 -0.041 0.878 -2.471 1.286 -0.043
H11 1.688 -1.695 -3.671 -0.025 0.027 -0.050 2.700 -0.115 -0.351 0.027
H12 -0.105 -1.808 -4.057 -0.048 0.148 0.040 1.701 -0.116 0.988 0.030
H13 -0.986 -1.007 -2.051 -0.227 -0.038 -0.099 4.085 0.313 -0.133 0.463
H14 2.465 -0.996 -1.544 0.159 -0.245 0.001 -3.918 1.800 0.253 0.532
H15 2.063 -0.049 0.489 0.150 -0.258 -0.075 -1.864 0.756 0.158 0.243
H16 0.148 0.163 2.694 0.024 0.138 0.022 2.019 -0.679 -0.644 0.030
H17 0.192 1.586 2.060 -0.328 -0.020 0.047 10.519 20.870 3.806 1.844
H18 -2.340 0.731 2.257 0.024 0.111 -0.014 -2.429 -2.643 -0.541 0.172

Sum of the work: 7.919 eV. Energy above the relaxed shape: 8.488 eV

Cc1ccc([C@@H](O)CC(=O)C[SiH3])cc1

atom x y z dx dy dz Fx Fy Fz work
C1 -1.091 4.833 -0.602 -0.087 -0.055 0.161 10.477 3.532 -6.610 1.085
C2 -0.684 3.599 -0.176 -0.045 0.080 0.085 3.559 -6.121 -0.356 0.340
C3 -1.323 2.912 0.865 0.021 -0.006 0.086 -5.040 13.123 -3.502 0.243
C4 -1.067 1.779 1.205 -0.071 0.122 -0.051 2.448 -12.629 6.143 1.014
C5 0.017 1.106 0.769 -0.056 0.139 0.074 3.158 -4.209 -2.950 0.490
C6 0.372 -0.477 1.265 -0.063 -0.059 0.105 2.927 7.860 0.095 0.319
O7 -0.162 -0.498 2.552 -0.130 0.102 0.072 2.805 -6.386 0.827 0.478
C8 -0.106 -1.406 0.346 0.065 0.060 0.118 -5.271 -3.058 -4.960 0.556
C9 0.089 -2.852 0.629 -0.104 0.032 0.026 3.956 -0.553 1.200 0.199
O10 0.805 -3.189 1.630 0.073 -0.039 -0.031 -2.350 0.750 -1.901 0.071
C11 -0.173 -3.844 -0.476 -0.058 0.106 -0.072 11.813 -4.305 8.940 0.893
Si12 1.374 -4.418 -1.498 -0.008 -0.139 0.004 -3.968 4.271 -5.102 0.291
C13 0.786 1.554 -0.363 0.001 -0.008 -0.018 0.241 0.748 1.087 0.013
C14 0.524 2.834 -0.805 0.090 0.014 0.012 -1.943 3.607 -1.767 0.073
H15 -1.076 5.118 -1.860 0.019 0.223 -0.012 0.381 -1.714 2.727 0.204
H16 -0.029 5.588 -0.421 0.212 -0.031 0.070 -3.331 -1.399 -0.044 0.333
H17 -1.894 5.284 -0.510 0.057 0.065 -0.170 -7.596 3.772 2.707 0.324
H18 -2.224 3.460 1.314 -0.048 0.015 0.086 1.301 -0.692 -0.594 0.062
H19 -1.498 1.168 2.045 0.044 -0.043 -0.028 -0.381 1.240 -0.751 0.025
H20 1.533 -0.399 1.118 0.007 0.123 -0.014 -1.622 -0.547 1.207 0.048
H21 0.294 -1.616 2.774 0.044 -0.128 0.044 -2.163 4.376 -0.261 0.333
H22 0.081 -1.323 -0.822 -0.050 -0.039 -0.015 0.430 0.418 2.405 0.037
H23 -1.269 -1.305 0.262 -0.008 0.075 0.009 1.430 -0.081 0.333 0.007
H24 -0.927 -3.767 -0.907 0.024 -0.110 0.133 -11.944 1.766 -7.259 0.723
H25 -0.292 -4.817 0.174 0.064 0.060 0.057 0.031 1.326 -1.165 -0.008
H26 0.972 -5.318 -2.703 -0.045 -0.047 -0.175 0.421 0.339 1.409 0.141
H27 1.929 -3.007 -2.288 0.141 0.014 -0.127 -0.810 -1.987 0.998 0.134
H28 2.330 -4.610 -0.658 -0.166 0.173 0.025 3.771 -1.617 3.247 0.412
H29 1.680 1.055 -0.796 0.052 0.013 -0.012 -0.916 -0.060 0.569 0.028
H30 1.115 3.386 -1.826 0.112 0.117 -0.206 -1.813 -1.767 3.332 0.548

Sum of the work: 9.415 eV. Energy above the relaxed shape: 9.909 eV

C=C/C(CCC(=O)O)=N/O

atom x y z dx dy dz Fx Fy Fz work
C1 -1.430 1.948 -1.430 -0.027 -0.035 -0.089 1.794 -0.663 1.425 0.076
C2 -0.176 1.496 -1.784 0.053 -0.010 -0.014 -2.866 0.317 0.379 0.080
C3 0.729 0.645 -0.976 0.032 -0.070 -0.010 -2.402 2.329 -1.970 0.110
C4 0.409 0.290 0.357 -0.004 -0.073 -0.106 0.975 3.176 5.993 0.436
C5 -0.218 -1.005 0.517 0.020 0.007 -0.037 -0.356 -3.202 2.020 0.052
C6 -0.683 -1.382 1.977 -0.066 -0.019 0.013 2.403 4.460 -1.224 0.130
O7 -0.604 -0.596 2.882 -0.043 0.030 -0.031 -0.222 0.570 0.706 -0.002
O8 -1.058 -2.575 2.105 0.000 0.060 0.048 -2.031 -4.785 1.812 0.100
N9 1.737 0.290 -1.623 -0.003 -0.023 -0.017 2.568 -1.001 0.120 -0.007
O10 2.616 -0.434 -0.719 0.050 0.044 0.078 2.477 -1.298 -4.235 0.132
H11 -1.767 1.849 -0.386 -0.009 0.026 -0.052 0.064 -0.120 -0.567 -0.013
H12 -2.097 2.518 -2.054 -0.058 -0.032 -0.050 0.271 -0.027 -0.416 -0.003
H13 0.042 1.674 -2.810 -0.050 -0.009 -0.021 0.817 -0.100 -0.579 0.014
H14 1.386 0.365 1.036 0.042 0.004 0.012 -1.936 -0.353 -1.499 0.050
H15 -0.278 1.077 0.921 -0.042 -0.032 0.009 1.278 -1.323 -1.524 0.013
H16 0.460 -1.825 0.250 0.031 -0.041 0.078 -0.247 0.129 -0.320 0.019
H17 -1.120 -1.098 -0.022 0.027 -0.039 0.028 -0.941 -0.159 -1.185 0.026
H18 -1.338 -2.793 3.066 -0.045 -0.022 0.083 0.760 0.914 -2.175 0.117
H19 3.312 -0.766 -1.484 0.018 -0.090 -0.096 -2.408 1.137 3.237 0.228

Sum of the work: 1.558 eV. Energy above the relaxed shape: 1.571 eV